Computed bond strengths (isolated molecules, 298.15 K, machine-learned potential, ±0.5 kcal/mol):

CCOc1nnnn1C

{"bond": "C-O", "radicals_formed": "[CH2]C (ethyl radical) + Cn1nnnc1[O]", "bond_dissociation_enthalpy_kcal_per_mol": 69.6}
{"bond": "C-N", "radicals_formed": "CCOC1=NN=N[N]1 + [CH3] (methyl radical)", "bond_dissociation_enthalpy_kcal_per_mol": 88.0}
{"bond": "C-C", "radicals_formed": "[CH3] (methyl radical) + [CH2]Oc1nnnn1C", "bond_dissociation_enthalpy_kcal_per_mol": 91.8}
{"bond": "C-H", "radicals_formed": "[CH2]n1nnnc1OCC + [H] (hydrogen atom)", "bond_dissociation_enthalpy_kcal_per_mol": 96.1}
{"bond": "C-H", "radicals_formed": "C[CH]Oc1nnnn1C + [H] (hydrogen atom)", "bond_dissociation_enthalpy_kcal_per_mol": 98.7}
{"bond": "C-H", "radicals_formed": "[CH2]COc1nnnn1C + [H] (hydrogen atom)", "bond_dissociation_enthalpy_kcal_per_mol": 103.0}
{"bond": "C-O", "radicals_formed": "CC[O] + Cn1[c]nnn1", "bond_dissociation_enthalpy_kcal_per_mol": 113.5}

O=C1CC([N+](=O)[O-])CCN1

{"bond": "C-N", "radicals_formed": "O=C1C[CH]CCN1 + O=[N+][O-]", "bond_dissociation_enthalpy_kcal_per_mol": 60.9}
{"bond": "C-H", "radicals_formed": "O=C1CC([N+](=O)[O-])C[CH]N1 + [H] (hydrogen atom)", "bond_dissociation_enthalpy_kcal_per_mol": 91.5}
{"bond": "C-H", "radicals_formed": "O=C1C[C]([N+](=O)[O-])CCN1 + [H] (hydrogen atom)", "bond_dissociation_enthalpy_kcal_per_mol": 93.8}
{"bond": "C-H", "radicals_formed": "O=C1[CH]C([N+](=O)[O-])CCN1 + [H] (hydrogen atom)", "bond_dissociation_enthalpy_kcal_per_mol": 96.3}
{"bond": "C-H", "radicals_formed": "O=C1CC([N+](=O)[O-])[CH]CN1 + [H] (hydrogen atom)", "bond_dissociation_enthalpy_kcal_per_mol": 100.8}
{"bond": "N-H", "radicals_formed": "O=C1CC([N+](=O)[O-])CC[N]1 + [H] (hydrogen atom)", "bond_dissociation_enthalpy_kcal_per_mol": 109.2}

C=CC(=O)OCC(C)C

{"bond": "C-C", "radicals_formed": "[CH2]OC(=O)C=C + C[CH]C (isopropyl radical)", "bond_dissociation_enthalpy_kcal_per_mol": 88.0}
{"bond": "C-C", "radicals_formed": "C=CC(=O)OC[CH]C + [CH3] (methyl radical)", "bond_dissociation_enthalpy_kcal_per_mol": 89.2}
{"bond": "C-O", "radicals_formed": "C=CC([O])=O + [CH2]C(C)C", "bond_dissociation_enthalpy_kcal_per_mol": 90.6}
{"bond": "C-H", "radicals_formed": "C=CC(=O)OC[C](C)C + [H] (hydrogen atom)", "bond_dissociation_enthalpy_kcal_per_mol": 97.5}
{"bond": "C-H", "radicals_formed": "C=CC(=O)O[CH]C(C)C + [H] (hydrogen atom)", "bond_dissociation_enthalpy_kcal_per_mol": 98.0}
{"bond": "C-O", "radicals_formed": "C=C[C]=O + CC(C)C[O]", "bond_dissociation_enthalpy_kcal_per_mol": 99.6}
{"bond": "C-H", "radicals_formed": "[CH2]C(C)COC(=O)C=C + [H] (hydrogen atom)", "bond_dissociation_enthalpy_kcal_per_mol": 101.9}
{"bond": "C-C", "radicals_formed": "[CH]=C (vinyl radical) + CC(C)CO[C]=O", "bond_dissociation_enthalpy_kcal_per_mol": 104.4}
{"bond": "C-H", "radicals_formed": "C=[C]C(=O)OCC(C)C + [H] (hydrogen atom)", "bond_dissociation_enthalpy_kcal_per_mol": 112.1}
{"bond": "C-H", "radicals_formed": "[CH]=CC(=O)OCC(C)C + [H] (hydrogen atom)", "bond_dissociation_enthalpy_kcal_per_mol": 112.2}

CC(=O)c1cccc(C(=O)OCCO)c1

{"bond": "C-C", "radicals_formed": "[CH3] (methyl radical) + O=[C]c1cccc(C(=O)OCCO)c1", "bond_dissociation_enthalpy_kcal_per_mol": 85.7}
{"bond": "C-C", "radicals_formed": "[CH2]OC(=O)c1cccc(C(C)=O)c1 + [CH2]O", "bond_dissociation_enthalpy_kcal_per_mol": 87.1}
{"bond": "C-O", "radicals_formed": "CC(=O)c1cccc(C([O])=O)c1 + [CH2]CO", "bond_dissociation_enthalpy_kcal_per_mol": 90.9}
{"bond": "C-H", "radicals_formed": "CC(=O)c1cccc(C(=O)OC[CH]O)c1 + [H] (hydrogen atom)", "bond_dissociation_enthalpy_kcal_per_mol": 91.7}
{"bond": "C-O", "radicals_formed": "[CH2]COC(=O)c1cccc(C(C)=O)c1 + [OH] (hydroxyl radical)", "bond_dissociation_enthalpy_kcal_per_mol": 95.6}
{"bond": "C-H", "radicals_formed": "[CH2]C(=O)c1cccc(C(=O)OCCO)c1 + [H] (hydrogen atom)", "bond_dissociation_enthalpy_kcal_per_mol": 96.5}
{"bond": "C-C", "radicals_formed": "C[C]=O (acetyl radical) + O=C(OCCO)c1c[c]ccc1", "bond_dissociation_enthalpy_kcal_per_mol": 98.0}
{"bond": "C-H", "radicals_formed": "CC(=O)c1cccc(C(=O)O[CH]CO)c1 + [H] (hydrogen atom)", "bond_dissociation_enthalpy_kcal_per_mol": 100.1}
{"bond": "C-O", "radicals_formed": "CC(=O)c1cccc([C]=O)c1 + [O]CCO", "bond_dissociation_enthalpy_kcal_per_mol": 100.6}
{"bond": "O-H", "radicals_formed": "CC(=O)c1cccc(C(=O)OCC[O])c1 + [H] (hydrogen atom)", "bond_dissociation_enthalpy_kcal_per_mol": 106.7}
{"bond": "C-C", "radicals_formed": "CC(=O)c1c[c]ccc1 + O=[C]OCCO", "bond_dissociation_enthalpy_kcal_per_mol": 107.9}
{"bond": "C-H", "radicals_formed": "CC(=O)c1[c]ccc(C(=O)OCCO)c1 + [H] (hydrogen atom)", "bond_dissociation_enthalpy_kcal_per_mol": 112.4}
{"bond": "C-H", "radicals_formed": "CC(=O)c1c[c]cc(C(=O)OCCO)c1 + [H] (hydrogen atom)", "bond_dissociation_enthalpy_kcal_per_mol": 113.1}
{"bond": "C-H", "radicals_formed": "CC(=O)c1[c]c(C(=O)OCCO)ccc1 + [H] (hydrogen atom)", "bond_dissociation_enthalpy_kcal_per_mol": 113.3}
{"bond": "C-H", "radicals_formed": "CC(=O)c1cc[c]c(C(=O)OCCO)c1 + [H] (hydrogen atom)", "bond_dissociation_enthalpy_kcal_per_mol": 113.9}

NCCC=S

{"bond": "C-C", "radicals_formed": "[CH2]N + [CH2]C=S", "bond_dissociation_enthalpy_kcal_per_mol": 62.9}
{"bond": "C-H", "radicals_formed": "NC[CH]C=S + [H] (hydrogen atom)", "bond_dissociation_enthalpy_kcal_per_mol": 79.4}
{"bond": "C-C", "radicals_formed": "[CH2]CN + [CH]=S", "bond_dissociation_enthalpy_kcal_per_mol": 85.5}
{"bond": "C-N", "radicals_formed": "[NH2] (amino radical) + [CH2]CC=S", "bond_dissociation_enthalpy_kcal_per_mol": 86.1}
{"bond": "C-H", "radicals_formed": "N[CH]CC=S + [H] (hydrogen atom)", "bond_dissociation_enthalpy_kcal_per_mol": 87.8}
{"bond": "C-H", "radicals_formed": "NCC[C]=S + [H] (hydrogen atom)", "bond_dissociation_enthalpy_kcal_per_mol": 91.4}
{"bond": "N-H", "radicals_formed": "[NH]CCC=S + [H] (hydrogen atom)", "bond_dissociation_enthalpy_kcal_per_mol": 100.0}

C#CCc1cccc(CCl)c1

{"bond": "C-Cl", "radicals_formed": "C#CCc1cccc([CH2])c1 + [Cl] (chlorine atom)", "bond_dissociation_enthalpy_kcal_per_mol": 71.3}
{"bond": "C-H", "radicals_formed": "C#C[CH]c1cccc(CCl)c1 + [H] (hydrogen atom)", "bond_dissociation_enthalpy_kcal_per_mol": 79.0}
{"bond": "C-H", "radicals_formed": "C#CCc1cccc([CH]Cl)c1 + [H] (hydrogen atom)", "bond_dissociation_enthalpy_kcal_per_mol": 85.9}
{"bond": "C-C", "radicals_formed": "C#C[CH2] + ClCc1c[c]ccc1", "bond_dissociation_enthalpy_kcal_per_mol": 90.7}
{"bond": "C-C", "radicals_formed": "C#CCc1c[c]ccc1 + [CH2]Cl", "bond_dissociation_enthalpy_kcal_per_mol": 100.1}
{"bond": "C-C", "radicals_formed": "[C]#C + [CH2]c1cccc(CCl)c1", "bond_dissociation_enthalpy_kcal_per_mol": 111.7}
{"bond": "C-H", "radicals_formed": "C#CCc1c[c]cc(CCl)c1 + [H] (hydrogen atom)", "bond_dissociation_enthalpy_kcal_per_mol": 112.3}
{"bond": "C-H", "radicals_formed": "C#CCc1[c]ccc(CCl)c1 + [H] (hydrogen atom)", "bond_dissociation_enthalpy_kcal_per_mol": 113.2}
{"bond": "C-H", "radicals_formed": "C#CCc1[c]c(CCl)ccc1 + [H] (hydrogen atom)", "bond_dissociation_enthalpy_kcal_per_mol": 113.3}
{"bond": "C-H", "radicals_formed": "C#CCc1cc[c]c(CCl)c1 + [H] (hydrogen atom)", "bond_dissociation_enthalpy_kcal_per_mol": 113.4}
{"bond": "C-H", "radicals_formed": "[C]#CCc1cccc(CCl)c1 + [H] (hydrogen atom)", "bond_dissociation_enthalpy_kcal_per_mol": 133.3}

O=CC1COCO1

{"bond": "C-C", "radicals_formed": "[CH]=O (formyl radical) + [CH]1COCO1", "bond_dissociation_enthalpy_kcal_per_mol": 78.5}
{"bond": "C-H", "radicals_formed": "O=C[C]1COCO1 + [H] (hydrogen atom)", "bond_dissociation_enthalpy_kcal_per_mol": 81.1}
{"bond": "C-H", "radicals_formed": "O=[C]C1COCO1 + [H] (hydrogen atom)", "bond_dissociation_enthalpy_kcal_per_mol": 90.2}
{"bond": "C-H", "radicals_formed": "O=CC1CO[CH]O1 + [H] (hydrogen atom)", "bond_dissociation_enthalpy_kcal_per_mol": 94.4}
{"bond": "C-H", "radicals_formed": "O=CC1[CH]OCO1 + [H] (hydrogen atom)", "bond_dissociation_enthalpy_kcal_per_mol": 95.6}

CC(CC=O)P(C)C

{"bond": "C-P", "radicals_formed": "C[CH]CC=O + C[P]C", "bond_dissociation_enthalpy_kcal_per_mol": 70.2}
{"bond": "C-P", "radicals_formed": "C[P]C(C)CC=O + [CH3] (methyl radical)", "bond_dissociation_enthalpy_kcal_per_mol": 74.4}
{"bond": "C-C", "radicals_formed": "C[CH]P(C)C + [CH2]C=O", "bond_dissociation_enthalpy_kcal_per_mol": 77.0}
{"bond": "C-C", "radicals_formed": "[CH2]C(C)P(C)C + [CH]=O (formyl radical)", "bond_dissociation_enthalpy_kcal_per_mol": 82.0}
{"bond": "C-C", "radicals_formed": "[CH3] (methyl radical) + CP(C)[CH]CC=O", "bond_dissociation_enthalpy_kcal_per_mol": 83.9}
{"bond": "C-H", "radicals_formed": "CC([CH]C=O)P(C)C + [H] (hydrogen atom)", "bond_dissociation_enthalpy_kcal_per_mol": 88.0}
{"bond": "C-H", "radicals_formed": "CC(C[C]=O)P(C)C + [H] (hydrogen atom)", "bond_dissociation_enthalpy_kcal_per_mol": 89.0}
{"bond": "C-H", "radicals_formed": "C[C](CC=O)P(C)C + [H] (hydrogen atom)", "bond_dissociation_enthalpy_kcal_per_mol": 93.7}
{"bond": "C-H", "radicals_formed": "[CH2]P(C)C(C)CC=O + [H] (hydrogen atom)", "bond_dissociation_enthalpy_kcal_per_mol": 97.1}
{"bond": "C-H", "radicals_formed": "[CH2]C(CC=O)P(C)C + [H] (hydrogen atom)", "bond_dissociation_enthalpy_kcal_per_mol": 100.4}